Calculated bond dissociation enthalpies (isolated molecules, 298.15 K, ±0.4 kcal/mol):

C=C(C)CCN=[N+]=[N-]:

bond,radicals formed,bond dissociation enthalpy (kcal/mol)
C-C,C=[C]CCN=[N+]=[N-] + methyl radical ([CH3]),99.6
C-C,C=[C]C + [CH2]CN=[N+]=[N-],99.5
C-C,[CH2]C(=C)C + [CH2]N=[N+]=[N-],68.5
C-N,[CH2]CC(=C)C + [N]=[N+]=[N-],72.7
C-H,[CH]=C(C)CCN=[N+]=[N-] + hydrogen atom ([H]),112.3
C-H,[CH2]C(=C)CCN=[N+]=[N-] + hydrogen atom ([H]),88.5
C-H,C=C(C)[CH]CN=[N+]=[N-] + hydrogen atom ([H]),87.6
C-H,C=C(C)C[CH]N=[N+]=[N-] + hydrogen atom ([H]),90.3

OC1C=COC=C1:

bond,radicals formed,bond dissociation enthalpy (kcal/mol)
C-O,hydroxyl radical ([OH]) + [CH]1C=COC=C1,72.5
O-H,[O]C1C=COC=C1 + hydrogen atom ([H]),107.8
C-H,O[C]1C=COC=C1 + hydrogen atom ([H]),77.5
C-H,OC1[C]=COC=C1 + hydrogen atom ([H]),114.2
C-H,OC1C=[C]OC=C1 + hydrogen atom ([H]),113.5

CCCSCC:

bond,radicals formed,bond dissociation enthalpy (kcal/mol)
C-C,methyl radical ([CH3]) + [CH2]CSCC,88.5
C-C,ethyl radical ([CH2]C) + [CH2]SCC,80.8
C-S,[CH2]CC + CC[S],73.1
C-S,CCC[S] + ethyl radical ([CH2]C),72.5
C-C,[CH2]SCCC + methyl radical ([CH3]),81.6
C-H,[CH2]CCSCC + hydrogen atom ([H]),101.3
C-H,C[CH]CSCC + hydrogen atom ([H]),97.1
C-H,CC[CH]SCC + hydrogen atom ([H]),92.8
C-H,C[CH]SCCC + hydrogen atom ([H]),92.7
C-H,[CH2]CSCCC + hydrogen atom ([H]),100.4

CC(C=O)CS:

bond,radicals formed,bond dissociation enthalpy (kcal/mol)
C-C,methyl radical ([CH3]) + O=C[CH]CS,79.6
C-C,C[CH]CS + formyl radical ([CH]=O),81.3
C-C,C[CH]C=O + [CH2]S,73.0
C-S,[CH2]C(C)C=O + sulfanyl radical ([SH]),75.4
C-H,[CH2]C(C=O)CS + hydrogen atom ([H]),101.6
C-H,C[C](C=O)CS + hydrogen atom ([H]),85.8
C-H,CC([C]=O)CS + hydrogen atom ([H]),89.8
C-H,CC([CH]S)C=O + hydrogen atom ([H]),94.1
S-H,CC(C=O)C[S] + hydrogen atom ([H]),87.6